# Proton affinities, computed (gas phase, 298.15 K, machine-learned potential, ±2 kJ/mol)

## CNC(=O)CCCO

ion formed	atom	proton affinity (kJ/mol)
CNC(=[OH+])CCCO	O	950.8

## CSC1C=CC=CC=C1

ion formed	atom	proton affinity (kJ/mol)
C[SH+]C1C=CC=CC=C1	S	878.4